**Enthalpies of isomers, calculated (isolated molecules, 298.15 K)**

C9H8N2OS (±2 kJ/mol)

isomer	ΔH relative to the lowest isomer listed (kJ/mol)
NC(=O)c1ccc2c(S)c[nH]c2c1	0
CSc1nc2ccc(C=O)cc2[nH]1	55
O[C@@H](c1cccnc1)c1ccns1	140
CSc1cc(-c2ccncc2)no1	239

C16H27NO4 (±1.3 kJ/mol)

isomer	ΔH relative to the lowest isomer listed (kJ/mol)
CC(C)(C)N1CCC[C@@]1(O)C(=O)C[C@H]1CCC[C@@H]1C(=O)O	0
CC(C)(C)N1CCC[C@@]1(O)C(=O)C[C@@H]1CCC[C@H]1C(=O)O	2
CC(C)(C)N1CCC[C@@]1(O)C(=O)C[C@H]1CCC[C@H]1C(=O)O	3
CC(C)(C)N1CCC[C@@]1(O)C(=O)C[C@@H]1CCC[C@@H]1C(=O)O	4

C7H12Si (±0.8 kJ/mol)

isomer	ΔH relative to the lowest isomer listed (kJ/mol)
C=C/C(=C/[SiH3])C1CC1	0
C=C/C(=C\[SiH3])C1CC1	10